Bond strengths of SC[SiH2]Br, computed (isolated molecules, 298.15 K, ±0.4 kcal/mol)

bond	radicals formed	bond dissociation enthalpy (kcal/mol)
C-S	[SH] + [CH2][SiH2]Br	72.7
C-Si	[CH2]S + [SiH2]Br	82.2
S-H	[S]C[SiH2]Br + [H]	85.7
C-H	S[CH][SiH2]Br + [H]	89.3
Si-H	SC[SiH]Br + [H]	91.4
Br-Si	[SiH2]CS + [Br]	95.9